Distorted molecules, calculated positions (pm) and forces (nN, ±0.014). Atoms in the order of the SMILES, hydrogens last

C=C(C)/C=C(\O)CC(=O)OC

Energy above the relaxed shape: 26 zJ

{"atoms": ["C", "C", "C", "C", "C", "O", "C", "C", "O", "O", "C", "H", "H", "H", "H", "H", "H", "H", "H", "H", "H", "H", "H"],
 "positions": [[-27.1, -17.2, -379.8], [-79.4, -2.3, -256.9], [-226.9, -19.5, -233.9], [9.9, 30.3, -146.1], [-20.8, 55.0, -17.7], [-148.3, 56.3, 29.4], [85.7, 92.5, 82.0], [74.2, 15.4, 210.9], [-30.9, -7.8, 266.7], [192.3, -22.3, 258.9], [186.8, -91.9, 384.5], [-89.5, -41.7, -464.5], [78.9, -4.8, -397.6], [-271.4, 71.9, -195.3], [-276.0, -46.4, -327.2], [-246.1, -97.1, -159.9], [115.0, 36.9, -171.0], [-144.4, 41.5, 125.1], [184.7, 79.4, 39.5], [73.7, 197.8, 109.1], [141.4, -28.6, 460.2], [122.7, -192.0, 373.1], [289.8, -114.3, 409.4]],
 "forces": [[0.019, 0.003, 0.025], [-0.04, -0.012, -0.046], [0.032, -0.017, 0.013], [0.036, -0.01, 0.002], [-0.022, -0.003, 0.025], [0.0, 0.008, 0.026], [0.036, 0.0, -0.004], [-0.061, 0.026, -0.054], [-0.022, 0.01, 0.009], [0.014, -0.175, 0.198], [-2.07, -3.214, -0.549], [-0.006, 0.0, -0.001], [-0.011, -0.007, 0.007], [-0.009, 0.007, 0.004], [-0.007, 0.003, -0.009], [0.004, 0.011, -0.012], [-0.017, 0.008, 0.003], [0.011, -0.001, -0.042], [-0.023, 0.009, 0.015], [-0.002, 0.001, -0.003], [-0.115, -0.12, -0.018], [2.315, 3.599, 0.449], [-0.064, -0.131, -0.039]]}

COC/C=N\OC(=O)Cc1ccc(OC)cc1

Energy above the relaxed shape: 87 zJ

{"atoms": ["C", "O", "C", "C", "N", "O", "C", "O", "C", "C", "C", "C", "C", "O", "C", "C", "C", "H", "H", "H", "H", "H", "H", "H", "H", "H", "H", "H", "H", "H", "H", "H"],
 "positions": [[-63.6, -199.7, -103.3], [-73.3, -201.0, -244.9], [46.0, -156.2, -305.6], [56.7, -7.2, -288.8], [141.3, 59.9, -221.2], [242.3, -25.0, -168.9], [305.6, 26.0, -58.5], [401.1, -33.9, -18.0], [244.4, 146.3, 8.8], [115.1, 107.6, 76.9], [114.0, 6.0, 173.1], [-3.8, -32.1, 235.0], [-112.8, 35.6, 195.3], [-234.1, -13.6, 267.5], [-357.0, 49.1, 236.4], [-124.5, 132.7, 106.9], [-4.9, 169.6, 45.1], [-158.3, -236.5, -64.9], [17.3, -265.0, -69.7], [-45.8, -99.0, -64.7], [37.9, -180.0, -411.5], [133.2, -206.5, -264.0], [-21.5, 54.0, -332.3], [226.5, 225.2, -63.6], [318.0, 179.9, 81.6], [206.5, -44.0, 198.9], [-5.2, -110.5, 309.2], [-354.0, 155.6, 260.0], [-431.8, 0.4, 297.9], [-382.4, 36.0, 131.0], [-215.8, 183.2, 79.5], [-6.2, 247.3, -30.1]],
 "forces": [[-0.056, -0.004, -0.033], [0.003, 0.003, 0.046], [0.006, 0.009, -0.041], [-0.045, -0.017, -0.026], [0.019, 0.012, 0.01], [-0.006, 0.017, 0.01], [0.049, -0.044, -0.016], [-0.035, 0.032, 0.003], [0.016, 0.001, 0.018], [-0.104, 0.046, -0.007], [0.764, -0.334, 0.146], [3.786, -0.622, -0.248], [-9.281, -4.355, 6.138], [3.064, 1.07, -1.678], [0.691, 0.012, -0.216], [1.361, 3.55, -3.624], [0.33, 0.62, -0.66], [0.03, 0.018, -0.005], [0.017, -0.012, 0.011], [-0.012, -0.006, -0.007], [0.004, 0.006, 0.014], [0.01, -0.01, 0.009], [0.012, -0.004, 0.01], [-0.016, -0.012, 0.001], [-0.012, -0.004, -0.007], [0.07, 0.037, -0.054], [-0.427, 0.182, -0.081], [-0.126, 0.069, 0.004], [-0.044, -0.024, 0.041], [-0.125, 0.037, -0.01], [-0.043, -0.308, 0.301], [0.092, 0.034, -0.05]]}

CC(=O)OCSSCC(C)C

Energy above the relaxed shape: 157 zJ

{"atoms": ["C", "C", "O", "O", "C", "S", "S", "C", "C", "C", "C", "H", "H", "H", "H", "H", "H", "H", "H", "H", "H", "H", "H", "H", "H"],
 "positions": [[74.6, -165.0, 231.9], [186.8, -122.7, 138.7], [273.6, -188.6, 90.7], [159.9, 5.3, 106.1], [262.4, 63.4, 11.1], [229.7, 6.2, -147.9], [91.1, 147.5, -231.4], [-65.5, 64.1, -208.9], [-115.0, 34.4, -70.5], [-244.1, -47.2, -87.4], [-131.2, 149.4, 17.4], [-24.5, -158.8, 192.3], [98.6, -266.8, 262.8], [85.4, -105.3, 330.2], [358.9, 26.6, 34.0], [249.1, 170.6, 17.0], [-136.7, 136.4, -261.5], [-54.1, -30.9, -270.4], [-41.9, -35.3, -26.1], [-233.2, -142.1, -147.9], [-327.0, 11.2, -126.5], [-280.5, -80.3, 17.8], [-40.5, 212.8, 22.4], [-164.9, 119.0, 110.2], [-207.6, 220.6, -30.1]],
 "forces": [[3.293, -0.582, 4.061], [-3.779, 1.175, -0.132], [1.233, -0.686, 0.206], [3.201, 1.849, -0.941], [-3.798, -0.139, 1.998], [-1.469, 0.619, -4.061], [2.257, -0.716, 1.444], [-0.711, -0.215, -2.983], [0.567, -4.135, -1.516], [-1.085, -2.21, 2.912], [-0.431, 5.437, -3.433], [-0.545, 0.464, -0.594], [-0.577, -0.139, -0.296], [-0.722, -0.971, -2.71], [1.5, -0.256, 1.023], [0.284, 0.047, 0.379], [1.128, -1.603, 0.712], [-0.949, 1.78, 1.177], [-0.198, 0.422, -0.157], [0.115, 1.902, 0.919], [0.109, 0.237, -0.454], [0.925, 0.65, -2.554], [-0.486, -0.994, 0.479], [-0.918, -0.487, 3.266], [1.054, -1.448, 1.254]]}

C=C/C=C\C(=O)CCC(C)=O

Energy above the relaxed shape: 1406 zJ

{"atoms": ["C", "C", "C", "C", "C", "O", "C", "C", "C", "C", "O", "H", "H", "H", "H", "H", "H", "H", "H", "H", "H", "H", "H"],
 "positions": [[343.0, -286.5, 61.2], [255.9, -213.9, 50.3], [269.0, -83.3, -45.3], [170.1, 25.4, -71.2], [49.1, 44.8, -2.0], [-10.1, -40.1, 74.5], [-37.3, 167.5, -26.0], [-158.3, 168.0, 15.7], [-266.3, 69.9, -38.3], [-363.8, 40.8, 45.3], [-236.4, 42.9, -162.5], [419.1, -281.3, 1.4], [324.3, -388.2, 91.6], [142.0, -215.7, 102.8], [347.6, -64.7, -106.3], [209.2, 123.8, -136.9], [46.6, 257.4, -15.8], [-29.3, 184.9, -169.6], [-157.3, 172.1, 117.0], [-198.7, 280.9, -0.6], [-315.1, -14.3, 119.9], [-417.7, 118.9, 91.8], [-423.0, -48.5, 3.8]],
 "forces": [[15.28, -21.763, 4.896], [-28.591, 25.181, -3.18], [-9.719, 2.774, 3.35], [8.908, -1.514, -0.656], [-8.05, -2.817, 3.584], [3.505, 2.317, -2.632], [22.827, 2.466, -14.491], [-17.135, 6.341, 3.026], [14.894, 5.737, -14.993], [-9.555, -8.493, 2.938], [-4.316, -0.512, 7.304], [7.778, 0.933, -4.603], [0.47, -0.169, 1.837], [5.415, -0.144, -2.495], [4.699, -0.413, -2.303], [-1.732, -4.906, 2.585], [-4.235, -2.481, 0.765], [-0.638, -1.336, 5.999], [-0.533, -0.891, 5.609], [0.401, -3.773, -0.129], [1.496, -0.724, 2.928], [-0.943, 1.267, 0.219], [-0.226, 2.92, 0.446]]}